# Calculated electron affinities of radicals (gas phase, 298.15 K, ±0.5 kcal/mol)

| radical | anion | electron affinity (kcal/mol) |
| --- | --- | --- |
| [NH]C1CCC(Br)CN1 | [NH-]C1CCC(Br)CN1 | 32.2 |
| NC1CCC(Br)C[N]1 | NC1CCC(Br)C[N-]1 | 36.4 |
| NC1CCC(Cl)(COc2ccnc3nnncc23)C[N]1 | NC1CCC(Cl)(COc2ccnc3nnncc23)C[N-]1 | 46.9 |
| [NH]C1CCC(Cl)C(F)C1 | [NH-]C1CCC(Cl)C(F)C1 | 32.3 |
| [NH]C1CCC1CO | [NH-]C1CCC1CO | 35.8 |
| NC1CCC1C[O] | NC1CCC1C[O-] | 49.7 |